## Computed dissociation curves (gas phase, molecules kept rigid in the shapes that they have in contact, zero with the same shapes far apart, ±0.4 kJ/mol)

### acetate (CC(=O)[O-]) and pyrrole (c1cc[nH]c1), O···H

distance (Å)	interaction energy (kJ/mol)
1.27	-63
1.47	-102
1.67	-110
1.87	-105
2.07	-96
2.37	-80
2.67	-67
3.17	-49
3.67	-37
4.67	-23
5.67	-15
7.67	-8

### C=CC(C)C and acetylene (C#C), C···C

distance (Å)	interaction energy (kJ/mol)
3.30	-4
3.50	-8
3.70	-9
3.90	-8
4.10	-7
4.40	-6
4.70	-4
5.20	-3
5.70	-2
6.70	-1
7.70	0
9.70	0

### OB(O)/C=C/F and water (O), H···O

distance (Å)	interaction energy (kJ/mol)
1.66	-25
1.86	-36
2.06	-39
2.26	-37
2.46	-34
2.76	-28
3.06	-22
3.56	-15
4.06	-10
5.06	-5
6.06	-3
8.06	-1

### hydroxylamine (NO) and acrolein (C=CC=O), H···O

distance (Å)	interaction energy (kJ/mol)
1.50	-7
1.70	-27
1.90	-31
2.10	-29
2.30	-25
2.60	-18
2.90	-13
3.40	-7
3.90	-4
4.90	-2
5.90	-1
7.90	0

### NCCCS and fluorobenzene (Fc1ccccc1), S···C

distance (Å)	interaction energy (kJ/mol)
3.48	-16
3.68	-23
3.88	-25
4.08	-24
4.28	-21
4.58	-17
4.88	-13
5.38	-9
5.88	-5
6.88	-2
7.88	-1
9.88	0

### cyclopentane (C1CCCC1) and aniline (Nc1ccccc1), C···C

distance (Å)	interaction energy (kJ/mol)
3.27	-8
3.47	-16
3.67	-18
3.87	-17
4.07	-15
4.37	-11
4.67	-8
5.17	-5
5.67	-3
6.67	-1
7.67	-1
9.67	0